Enthalpies of isomers, computed (gas phase, 298.15 K, from a machine-learned potential, ±0.4 kcal/mol):

C10H16

| isomer | enthalpy above the lowest of these (kcal/mol) |
| --- | --- |
| C#CC[C@H](C=C)CCCC | 36.9 |
| C1C[C@H]2CC[C@H]3C[C@H]3[C@H]2C1 | 0.0 |
| CC#CC1CCCCCC1 | 20.6 |
| C=CC(=C)[C@H]1CCC[C@@H]1C | 6.6 |

C19H28N2O3

| isomer | enthalpy above the lowest of these (kcal/mol) |
| --- | --- |
| C#C[C@H]1CN[C@H](/C=N/[C@@H]2CC[C@@H]3CCCC[C@H]3OC2)[C@@H]1C(=O)OC | 1.2 |
| C#C[C@H]1CN[C@H](/C=N/[C@H]2CC[C@H]3CCCC[C@H]3OC2)[C@H]1C(=O)OC | 5.7 |
| C#C[C@H]1CN[C@H](/C=N/[C@H]2CC[C@@H]3CCCC[C@@H]3OC2)[C@@H]1C(=O)OC | 0.0 |
| C#C[C@H]1CN[C@H](/C=N\[C@H]2CC[C@@H]3CCCC[C@@H]3OC2)[C@H]1C(=O)OC | 6.1 |